**Heats of reaction (computed, isolated molecules, 298.15 K, machine-learned potential, ±4 kJ/mol)**

reaction: type; ΔH (kJ/mol)
COc1ccc(C2CCC(C(C)=O)C2)cc1 + C -> CC=O + COc1ccc(C2CCC(C)C2)cc1: exchange of groups with methane; 44
COc1ccc(C2CCC(CC#N)C2)cc1 + O[N+](=O)[O-] -> COc1ccc(C2CCC(CC#N)C2)cc1[N+](=O)[O-] + O: nitration of the aromatic ring with nitric acid; -104